Electron affinities of radicals, calculated (isolated molecules, 298.15 K, ±0.6 kcal/mol)

radical: anion, electron affinity (kcal/mol)
[CH2]C(=O)OC(CO)CCC(C)(C)C: [CH2-]C(=O)OC(CO)CCC(C)(C)C, 52.5
CC(=O)OC(C[O])CCC(C)(C)C: CC(=O)OC(C[O-])CCC(C)(C)C, 51.5
[CH2]C(=O)OC(CO)CCC=O: [CH2-]C(=O)OC(CO)CCC=O, 56.0
CC(=O)OC(C[O])CCC=O: CC(=O)OC(C[O-])CCC=O, 57.7
CC(=O)OC(CO)C[CH]C=O: CC(=O)OC(CO)C[CH-]C=O, 59.9
[CH2]C(=O)OCC(CCC#N)C(C)=O: [CH2-]C(=O)OCC(CCC#N)C(C)=O, 52.8
CC(=O)OC[C](CCC#N)C(C)=O: CC(=O)OC[C-](CCC#N)C(C)=O, 58.4
CC(=O)OCC(C[CH]C#N)C(C)=O: CC(=O)OCC(C[CH-]C#N)C(C)=O, 43.4
[CH2]C(=O)C(CCC#N)COC(C)=O: [CH2-]C(=O)C(CCC#N)COC(C)=O, 60.3
[CH2]C(=O)OCC(CCC(=O)O)N(C)C: [CH2-]C(=O)OCC(CCC(=O)O)N(C)C, 48.4
CC(=O)OCC(C[CH]C(=O)O)N(C)C: CC(=O)OCC(C[CH-]C(=O)O)N(C)C, 44.7
CC(=O)OCC(CCC([O])=O)N(C)C: CC(=O)OCC(CCC(=O)[O-])N(C)C, 80.8
[CH2]C(=O)OCC(CCO)S(C)(=O)=O: [CH2-]C(=O)OCC(CCO)S(C)(=O)=O, 54.6
CC(=O)OC[C](CCO)S(C)(=O)=O: CC(=O)OC[C-](CCO)S(C)(=O)=O, 56.5
CC(=O)OCC(CC[O])S(C)(=O)=O: CC(=O)OCC(CC[O-])S(C)(=O)=O, 62.8
[CH2]S(=O)(=O)C(CCO)COC(C)=O: [CH2-]S(=O)(=O)C(CCO)COC(C)=O, 62.6
[CH2]C(=O)OCC(CCO)[N+](=O)[O-]: [CH2-]C(=O)OCC(CCO)[N+](=O)[O-], 59.9
CC(=O)OCC(CC[O])[N+](=O)[O-]: CC(=O)OCC(CC[O-])[N+](=O)[O-], 61.2
[CH2]C(=O)OCCC(CC(=O)O)C(N)=O: [CH2-]C(=O)OCCC(CC(=O)O)C(N)=O, 55.2
CC(=O)OCC[C](CC(=O)O)C(N)=O: CC(=O)OCC[C-](CC(=O)O)C(N)=O, 50.4
CC(=O)OCCC([CH]C(=O)O)C(N)=O: CC(=O)OCCC([CH-]C(=O)O)C(N)=O, 56.9
CC(=O)OCCC(CC([O])=O)C(N)=O: CC(=O)OCCC(CC(=O)[O-])C(N)=O, 92.5
[CH2]C(=O)OCCC(CCl)N(C)C: [CH2-]C(=O)OCCC(CCl)N(C)C, 45.0